## Reaction enthalpies from bond strengths (computed, isolated molecules, 298.15 K, bond dissociation enthalpies in kcal/mol, from a machine-learned potential, ±0.5 kcal/mol)

CSCC(C)CCN + OO → CC(O)CCN + CSCO: ΔH -56.7 kcal/mol
  broken: C-C in CSCC(C)CCN 79.8, O-O in OO 50.1
  formed: C-O in CC(O)CCN 98.5, C-O in CSCO 88.1